**Conformers, calculated (gas phase, atoms numbered as in the SMILES, hydrogens last, machine-learned potential, ±0.1 kcal/mol)**

C=C(Cl)CO/C=C/CO:

| conformer | shape | ΔE (kcal/mol) |
| --- | --- | --- |
| 1 | C1-C2-C4-O5 -1°; C2-C4-O5-C6 180°; C4-O5-C6-C7 -1°; C6-C7-C8-O9 -117°; C7-C8-O9-H18 52° | 0.00 |
| 2 | C1-C2-C4-O5 6°; C2-C4-O5-C6 82°; C4-O5-C6-C7 -6°; C6-C7-C8-O9 117°; C7-C8-O9-H18 -51° | 0.34 |
| 3 | C1-C2-C4-O5 -6°; C2-C4-O5-C6 -82°; C4-O5-C6-C7 6°; C6-C7-C8-O9 115°; C7-C8-O9-H18 -53° | 0.35 |
| 4 | C1-C2-C4-O5 -117°; C2-C4-O5-C6 -178°; C4-O5-C6-C7 -1°; C6-C7-C8-O9 -116°; C7-C8-O9-H18 52° | 0.95 |
| 5 | C1-C2-C4-O5 -2°; C2-C4-O5-C6 -180°; C4-O5-C6-C7 -2°; C6-C7-C8-O9 -117°; C7-C8-O9-H18 -169° | 1.20 |

C=C(Cl)CO/C=C\CO:

| conformer | shape | ΔE (kcal/mol) |
| --- | --- | --- |
| 1 | C1-C2-C4-O5 -2°; C2-C4-O5-C6 -80°; C4-O5-C6-C7 161°; C6-C7-C8-O9 -40°; C7-C8-O9-H18 55° | 0.00 |
| 2 | C1-C2-C4-O5 2°; C2-C4-O5-C6 79°; C4-O5-C6-C7 -175°; C6-C7-C8-O9 -121°; C7-C8-O9-H18 56° | 0.51 |
| 3 | C1-C2-C4-O5 126°; C2-C4-O5-C6 -64°; C4-O5-C6-C7 138°; C6-C7-C8-O9 -114°; C7-C8-O9-H18 64° | 0.69 |
| 4 | C1-C2-C4-O5 0°; C2-C4-O5-C6 -80°; C4-O5-C6-C7 160°; C6-C7-C8-O9 -124°; C7-C8-O9-H18 -174° | 1.08 |
| 5 | C1-C2-C4-O5 1°; C2-C4-O5-C6 -177°; C4-O5-C6-C7 -171°; C6-C7-C8-O9 -120°; C7-C8-O9-H18 57° | 1.47 |

C=C(Cl)CO/C=C\F:

| conformer | shape | ΔE (kcal/mol) |
| --- | --- | --- |
| 1 | C1-C2-C4-O5 -5°; C2-C4-O5-C6 -80°; C4-O5-C6-C7 163° | 0.00 |
| 2 | C1-C2-C4-O5 0°; C2-C4-O5-C6 -180°; C4-O5-C6-C7 0° | 0.55 |
| 3 | C1-C2-C4-O5 -123°; C2-C4-O5-C6 63°; C4-O5-C6-C7 29° | 0.77 |
| 4 | C1-C2-C4-O5 0°; C2-C4-O5-C6 177°; C4-O5-C6-C7 167° | 0.79 |
| 5 | C1-C2-C4-O5 -118°; C2-C4-O5-C6 -171°; C4-O5-C6-C7 -12° | 1.27 |